Relaxed molecules, computed positions (Å). Atoms in no particular order

{"atoms": ["C", "H", "H", "C", "H", "H", "C", "C", "C", "S", "H", "N", "O", "H", "H", "C", "S", "H", "H", "O"],
 "positions": [[0.178, 0.393, -1.966], [2.637, 0.494, 2.715], [2.622, -0.255, 1.094], [-1.168, -1.229, 1.219], [0.868, 0.499, -2.804], [-1.217, -0.717, -3.159], [2.075, 0.369, 1.796], [-1.228, 0.144, -2.495], [0.27, 1.592, -1.137], [-1.896, -1.829, -0.306], [-1.792, -0.448, 1.645], [0.355, 2.54, -0.479], [0.221, -0.28, 3.192], [-1.138, -2.081, 1.896], [-1.594, 1.005, -3.056], [0.744, -0.234, 2.111], [-2.501, -0.117, -1.229], [1.911, 1.34, 1.332], [0.503, -0.455, -1.365], [0.15, -0.731, 0.993]]}

Bonds of each atom but hydrogen, with their lengths:
C1: H5 1.091, C8 1.523, C9 1.461, H19 1.089
C4: S10 1.793, H11 1.087, H14 1.089, O20 1.427
C7: H2 1.084, H3 1.087, C16 1.495, H18 1.089
C8: C1 1.523, H6 1.087, H15 1.091, S17 1.814
C9: C1 1.461, N12 1.157
S10: C4 1.793, S17 2.037
N12: C9 1.157
O13: C16 1.202
C16: C7 1.495, O13 1.202, O20 1.360
S17: C8 1.814, S10 2.037
O20: C4 1.427, C16 1.360

Double bond: O13=C16
Triple bond: C9#N12

SMILES: CC(=O)OCSSCCC#N

Atoms in the order of the SMILES: C7, C16, O13, O20, C4, S10, S17, C8, C1, C9, N12

{"atoms": ["H", "H", "H", "C", "H", "Cl", "C", "C", "H", "H", "H", "C", "H", "C", "H", "H", "O", "C", "C", "C", "C", "H", "H", "C", "C", "H", "C"],
 "positions": [[3.957, 3.227, 0.834], [-2.548, 0.958, -0.025], [-0.17, -0.601, 1.315], [1.708, 1.393, -0.964], [0.915, 1.844, 1.75], [-1.29, -5.3, 0.976], [-2.367, -1.94, -0.879], [-0.766, -1.35, 0.811], [0.502, 3.276, 0.838], [0.225, 0.302, -1.991], [-3.023, -1.657, -1.692], [3.528, 2.601, 0.064], [2.415, 1.081, -1.722], [-2.277, -3.278, -0.512], [1.903, 3.303, 1.925], [0.005, -2.986, 1.98], [-0.593, 1.243, -0.337], [-1.619, -0.967, -0.221], [-0.66, -2.683, 1.185], [-1.421, -3.636, 0.52], [2.235, 2.241, 0.101], [4.177, 2.279, -0.738], [-2.023, 0.565, -1.666], [0.46, 0.941, -1.146], [-1.76, 0.484, -0.607], [-2.854, -4.034, -1.022], [1.34, 2.695, 1.219]]}

Bonds of each atom but hydrogen, with their lengths:
C4: H13 1.082, C21 1.460, C24 1.340
Cl6: C20 1.730
C7: H11 1.082, C14 1.390, C18 1.393
C8: H3 1.082, C18 1.393, C19 1.389
C12: H1 1.081, C21 1.343, H22 1.081
C14: C7 1.390, C20 1.388, H26 1.079
O17: C24 1.362, C25 1.418
C18: C7 1.393, C8 1.393, C25 1.508
C19: C8 1.389, H16 1.080, C20 1.389
C20: Cl6 1.730, C14 1.388, C19 1.389
C21: C4 1.460, C12 1.343, C27 1.502
C24: C4 1.340, H10 1.085, O17 1.362
C25: H2 1.088, O17 1.418, C18 1.508, H23 1.094
C27: H5 1.089, H9 1.089, H15 1.089, C21 1.502

Double bonds: C4=C24, C12=C21
Aromatic bonds: C7:C14, C7:C18, C8:C18, C8:C19, C14:C20, C19:C20

SMILES: C=C(C)/C=C\OCc1ccc(Cl)cc1

Atoms in the order of the SMILES: C12, C21, C27, C4, C24, O17, C25, C18, C7, C14, C20, Cl6, C19, C8

{"atoms": ["C", "H", "H", "O", "O", "C", "H", "O", "H", "H", "O", "P", "O"],
 "positions": [[1.36, 0.289, 1.485], [-2.826, -0.916, -0.716], [0.727, 2.192, 0.824], [-0.258, -1.586, -0.56], [-0.709, 0.779, 0.317], [0.529, 1.135, 0.873], [2.244, 0.708, 1.944], [-2.341, -0.234, -1.188], [0.33, -0.135, -2.639], [0.655, -1.405, 0.957], [1.257, -1.041, 1.633], [-0.808, -0.26, -0.85], [-0.158, 0.474, -2.078]]}

Bonds of each atom but hydrogen, with their lengths:
C1: C6 1.334, H7 1.081, O11 1.342
O4: P12 1.465
O5: C6 1.403, P12 1.566
C6: C1 1.334, H3 1.077, O5 1.403
O8: H2 0.961, P12 1.570
O11: C1 1.342, H10 0.976
P12: O4 1.465, O5 1.566, O8 1.570, O13 1.571
O13: H9 0.961, P12 1.571

Double bonds: C1=C6, O4=P12

SMILES: O=P(O)(O)O/C=C\O

Atoms in the order of the SMILES: O4, P12, O13, O8, O5, C6, C1, O11

{"atoms": ["H", "H", "C", "C", "O", "H", "C", "H", "H", "C", "C", "H", "H", "H", "C", "H", "H", "C", "N", "H", "C", "H", "H", "H", "H", "C", "H", "C", "H"],
 "positions": [[1.252, 1.611, 1.86], [-2.227, 0.037, 0.632], [-2.632, 0.651, -0.18], [-2.783, 2.075, 0.341], [-1.547, 2.61, 0.789], [2.699, -1.92, -2.025], [2.012, -2.401, -1.34], [0.376, -3.407, 0.437], [-3.22, 2.712, -0.433], [-1.76, 0.56, -1.399], [1.615, -0.213, -0.243], [-0.943, 2.612, 0.041], [-3.444, 2.094, 1.207], [1.864, -3.467, -1.45], [1.377, -1.705, -0.397], [3.298, -0.553, 1.111], [0.133, 0.403, -2.305], [0.399, -2.325, 0.553], [0.387, 0.564, -0.25], [2.755, 1.092, 2.796], [2.116, 0.966, 1.935], [0.653, -2.087, 1.587], [-3.624, 0.257, -0.408], [-0.12, 0.532, 0.624], [-0.607, -1.942, 0.366], [2.414, 0.064, 1.001], [2.21, 0.112, -1.103], [-0.42, 0.487, -1.377], [-2.236, 0.579, -2.369]]}

Bonds of each atom but hydrogen, with their lengths:
C3: H2 1.096, C4 1.524, C10 1.502, H23 1.091
C4: C3 1.524, O5 1.419, H9 1.094, H13 1.090
O5: C4 1.419, H12 0.961
C7: H6 1.083, H14 1.082, C15 1.333
C10: C3 1.502, C28 1.342, H29 1.081
C11: C15 1.519, N19 1.453, C26 1.504, H27 1.095
C15: C7 1.333, C11 1.519, C18 1.498
C18: H8 1.088, C15 1.498, H22 1.091, H25 1.093
N19: C11 1.453, H24 1.011, C28 1.388
C21: H1 1.081, H20 1.080, C26 1.332
C26: C11 1.504, H16 1.084, C21 1.332
C28: C10 1.342, H17 1.084, N19 1.388

Double bonds: C7=C15, C10=C28, C21=C26

SMILES: C=C[C@H](N/C=C\CCO)C(=C)C

Atoms in the order of the SMILES: C21, C26, C11, N19, C28, C10, C3, C4, O5, C15, C7, C18